One bond to hydrogen stretched or pressed: calculated positions (Å) and forces (kcal/mol/Å, ±0.2); atoms in the order of the SMILES, hydrogens last

molecule                        bond    relaxed length (Å)  length (Å)  force on H, away from its neighbour (kcal/mol/Å)  energy above the relaxed shape (kcal/mol)
CS(=O)(=O)[C@](N)(O)CCc1ccccc1  N6–H20  1.013               0.891       183.2                                             9.8
O=CCSSCCCl                      C6–H12  1.087               0.957       147.6                                             8.4

**CS(=O)(=O)[C@](N)(O)CCc1ccccc1**

atom x y z Fx Fy Fz
C1 -2.571 0.896 2.348 -0.3 -0.4 -0.2
S2 -3.181 0.373 0.774 0.2 0.7 0.7
O3 -3.302 1.522 -0.080 -0.1 -0.3 -0.4
O4 -4.328 -0.471 1.007 -0.2 -0.3 -0.1
C5 -1.918 -0.763 0.062 0.6 -3.2 0.3
N6 -2.402 -1.161 -1.231 2.6 -137.4 112.7
O7 -1.832 -1.844 0.939 -0.3 -0.3 0.9
C8 -0.565 -0.086 -0.030 -0.5 0.3 -0.4
C9 0.508 -1.001 -0.624 0.0 0.2 0.0
C10 1.833 -0.291 -0.678 -0.7 -0.3 0.0
C11 2.728 -0.368 0.387 0.8 0.2 0.0
C12 3.931 0.331 0.359 -0.5 -0.1 -0.1
C13 4.253 1.121 -0.740 -1.0 -0.6 0.3
C14 3.366 1.204 -1.809 0.4 -0.1 0.3
C15 2.166 0.503 -1.775 0.5 0.5 -0.5
H16 -2.280 0.020 2.919 0.0 0.0 0.2
H17 -1.740 1.579 2.204 0.2 0.2 -0.1
H18 -3.405 1.406 2.826 0.1 -0.1 -0.2
H19 -3.338 -1.544 -1.158 1.8 -2.3 1.3
H20 -2.441 -0.458 -1.777 -4.8 142.9 -114.6
H21 -2.722 -2.199 1.057 0.7 0.3 -0.1
H22 -0.259 0.218 0.972 -0.1 0.0 -0.1
H23 -0.667 0.820 -0.631 0.1 -0.1 0.0
H24 0.584 -1.900 -0.014 0.1 -0.1 0.1
H25 0.204 -1.313 -1.622 0.1 0.0 0.0
H26 2.485 -0.987 1.241 -0.1 0.0 0.2
H27 4.616 0.255 1.192 0.1 0.0 -0.1
H28 5.186 1.662 -0.765 0.7 0.4 0.0
H29 3.612 1.811 -2.669 -0.1 0.0 0.0
H30 1.483 0.567 -2.612 -0.2 -0.1 0.0

**O=CCSSCCCl**

atom x y z Fx Fy Fz
O1 2.404 0.668 -0.986 -0.3 0.2 0.1
C2 1.867 -0.410 -1.038 0.3 -0.5 0.7
C3 0.865 -0.789 -2.088 0.1 0.4 -0.7
S4 -0.757 -1.056 -1.308 0.1 -0.1 0.1
S5 -1.319 0.827 -0.786 -1.1 0.4 -0.5
C6 -0.682 1.014 0.904 -139.9 22.8 -0.4
C7 -1.402 0.101 1.867 -3.2 1.1 -0.1
Cl8 -0.740 0.307 3.514 0.3 0.0 0.0
H9 2.054 -1.181 -0.269 -0.1 0.3 -0.3
H10 1.120 -1.756 -2.527 0.0 -0.1 0.1
H11 0.794 -0.025 -2.858 -0.1 -0.3 0.3
H12 0.264 0.867 0.917 145.7 -23.6 0.3
H13 -0.866 2.060 1.151 -2.4 0.3 0.0
H14 -2.462 0.331 1.912 0.2 -0.6 0.4
H15 -1.265 -0.941 1.596 0.2 -0.3 0.0